Effects of one substituent (computed, gas phase, 298.15 K, from a machine-learned potential, ±0.02 eV)

Deprotonation enthalpy

| substituent | molecule | product | deprotonation enthalpy (eV) |
| --- | --- | --- | --- |
| formyl | O=CCNC(=O)NC[N+](=O)[O-] | O=C[CH-]NC(=O)NC[N+](=O)[O-] | 14.597 |
| acetyl | CC(=O)CNC(=O)NC[N+](=O)[O-] | CC(=O)[CH-]NC(=O)NC[N+](=O)[O-] | 14.760 |
| cyano | N#CCNC(=O)NC[N+](=O)[O-] | N#C[CH-]NC(=O)NC[N+](=O)[O-] | 15.003 |
| carboxy | O=C(O)CNC(=O)NC[N+](=O)[O-] | O=C(O)[CH-]NC(=O)NC[N+](=O)[O-] | 15.060 |
| methylsulfonyl | CS(=O)(=O)CNC(=O)NC[N+](=O)[O-] | CS(=O)(=O)[CH-]NC(=O)NC[N+](=O)[O-] | 15.060 |
| methoxycarbonyl | COC(=O)CNC(=O)NC[N+](=O)[O-] | COC(=O)[CH-]NC(=O)NC[N+](=O)[O-] | 15.165 |
| carbamoyl | NC(=O)CNC(=O)NC[N+](=O)[O-] | NC(=O)[CH-]NC(=O)NC[N+](=O)[O-] | 15.221 |

Hydrogenation of the C=N bond with [H][H]

| substituent | molecule | product | reaction enthalpy (eV) |
| --- | --- | --- | --- |
| carboxy | CC(=O)CC(=N)C(=O)O | CC(=O)CC(N)C(=O)O | -1.069 |
| H | CC(=O)CC=N | CC(=O)CCN | -1.063 |
| 4-pyridyl | CC(=O)CC(=N)c1ccncc1 | CC(=O)CC(N)c1ccncc1 | -0.996 |
| cyclobutyl | CC(=O)CC(=N)C1CCC1 | CC(=O)CC(N)C1CCC1 | -0.959 |
| vinyl | C=CC(=N)CC(C)=O | C=CC(N)CC(C)=O | -0.877 |
| phenoxy | CC(=O)CC(=N)Oc1ccccc1 | CC(=O)CC(N)Oc1ccccc1 | -0.862 |
| hydroxy | CC(=O)CC(=N)O | CC(=O)CC(N)O | -0.671 |

Proton affinity

| substituent | molecule | product | proton affinity (eV) |
| --- | --- | --- | --- |
| cyano | COC(=O)NCC#N | COC(=[OH+])NCC#N | 8.469 |
| nitro | COC(=O)NC[N+](=O)[O-] | COC(=[OH+])NC[N+](=O)[O-] | 8.563 |
| chloro | COC(=O)NCCl | COC(=[OH+])NCCl | 8.596 |
| trifluoromethyl | COC(=O)NCC(F)(F)F | COC(=[OH+])NCC(F)(F)F | 8.606 |
| bromo | COC(=O)NCBr | COC(=[OH+])NCBr | 8.679 |
| hydroxy | COC(=O)NCO | COC(=[OH+])NCO | 8.928 |
| mercapto | COC(=O)NCS | COC(=[OH+])NCS | 8.929 |
| formyl | COC(=O)NCC=O | COC(=[OH+])NCC=O | 9.005 |
| ethynyl | C#CCNC(=O)OC | C#CCNC(=[OH+])OC | 9.011 |
| ethyl | CCCNC(=O)OC | CCCNC(=[OH+])OC | 9.050 |
| phenyl | COC(=O)NCc1ccccc1 | COC(=[OH+])NCc1ccccc1 | 9.085 |
| tert-butyl | COC(=O)NCC(C)(C)C | COC(=[OH+])NCC(C)(C)C | 9.097 |
| cyclopropyl | COC(=O)NCC1CC1 | COC(=[OH+])NCC1CC1 | 9.103 |
| carboxy | COC(=O)NCC(=O)O | COC(=[OH+])NCC(=O)O | 9.111 |
| vinyl | C=CCNC(=O)OC | C=CCNC(=[OH+])OC | 9.126 |
| methylthio | COC(=O)NCSC | COC(=[OH+])NCSC | 9.129 |
| acetoxy | COC(=O)NCOC(C)=O | COC(=[OH+])NCOC(C)=O | 9.269 |
| methoxycarbonyl | COC(=O)CNC(=O)OC | COC(=O)CNC(=[OH+])OC | 9.286 |
| benzyl | COC(=O)NCCc1ccccc1 | COC(=[OH+])NCCc1ccccc1 | 9.335 |
| carbamoyl | COC(=O)NCC(N)=O | COC(=[OH+])NCC(N)=O | 9.470 |